Bond lengths and angles, calculated (gas phase, atoms numbered as in the SMILES, hydrogens last):

**C=C[C@@H]1CCC[C@H]1C(N)=O**

bond: length (Å)
- C1=C2: 1.334
- C2-C3: 1.492
- C3-C4: 1.532
- C4-C5: 1.524
- C5-C6: 1.530
- C6-C7: 1.539
- C7-C8: 1.519
- C8-N9: 1.364
- C8=O10: 1.216
- C7-C3: 1.563

angle: value (degrees)
- C1-C2-C3: 125.0
- C2-C3-C4: 114.3
- C2-C3-C7: 113.1
- C4-C3-C7: 103.5
- C3-C4-C5: 103.1
- C4-C5-C6: 103.1
- C5-C6-C7: 105.3
- C6-C7-C8: 113.3
- C6-C7-C3: 106.2
- C8-C7-C3: 109.7
- C7-C8-N9: 114.2
- C7-C8-O10: 123.7
- N9-C8-O10: 122.2

**C=C[C@@H]1CCC[C@@H]1C=C**

bond: length (Å)
- C1=C2: 1.333
- C2-C3: 1.502
- C3-C4: 1.530
- C4-C5: 1.544
- C5-C6: 1.542
- C6-C7: 1.535
- C7-C8: 1.492
- C8=C9: 1.333
- C7-C3: 1.551

angle: value (degrees)
- C1-C2-C3: 126.6
- C2-C3-C4: 114.8
- C2-C3-C7: 111.8
- C4-C3-C7: 101.4
- C3-C4-C5: 105.7
- C4-C5-C6: 105.6
- C5-C6-C7: 105.4
- C6-C7-C8: 113.8
- C6-C7-C3: 102.5
- C8-C7-C3: 115.9
- C7-C8-C9: 124.4

**C=C[C@@H]1CCC[C@@H]1CN**

bond: length (Å)
- C1=C2: 1.333
- C2-C3: 1.497
- C3-C4: 1.535
- C4-C5: 1.538
- C5-C6: 1.546
- C6-C7: 1.537
- C7-C8: 1.522
- C8-N9: 1.459
- C7-C3: 1.542

angle: value (degrees)
- C1-C2-C3: 124.3
- C2-C3-C4: 111.6
- C2-C3-C7: 112.4
- C4-C3-C7: 101.4
- C3-C4-C5: 104.8
- C4-C5-C6: 105.5
- C5-C6-C7: 106.1
- C6-C7-C8: 113.4
- C6-C7-C3: 104.1
- C8-C7-C3: 115.7
- C7-C8-N9: 116.0

**C=C[C@@H]1CCC[C@@H]1CO**

bond: length (Å)
- C1=C2: 1.334
- C2-C3: 1.498
- C3-C4: 1.535
- C4-C5: 1.535
- C5-C6: 1.546
- C6-C7: 1.540
- C7-C8: 1.517
- C8-O9: 1.419
- C7-C3: 1.543

angle: value (degrees)
- C1-C2-C3: 124.2
- C2-C3-C4: 111.9
- C2-C3-C7: 112.3
- C4-C3-C7: 101.6
- C3-C4-C5: 104.5
- C4-C5-C6: 105.4
- C5-C6-C7: 106.2
- C6-C7-C8: 112.8
- C6-C7-C3: 104.8
- C8-C7-C3: 114.8
- C7-C8-O9: 112.8

**C=C[C@@H]1CCC[C@@H]1O**

bond: length (Å)
- C1=C2: 1.334
- C2-C3: 1.495
- C3-C4: 1.528
- C4-C5: 1.542
- C5-C6: 1.547
- C6-C7: 1.519
- C7-O8: 1.421
- C7-C3: 1.537

angle: value (degrees)
- C1-C2-C3: 126.2
- C2-C3-C4: 118.0
- C2-C3-C7: 112.7
- C4-C3-C7: 102.2
- C3-C4-C5: 104.5
- C4-C5-C6: 105.9
- C5-C6-C7: 105.4
- C6-C7-O8: 107.4
- C6-C7-C3: 103.0
- O8-C7-C3: 111.0